## Conformers of O=[N+]([O-])c1cc(O)on1, calculated (gas phase, atoms numbered as in the SMILES, hydrogens last, ±0.1 kcal/mol)

conformer	shape	ΔE (kcal/mol)
1	O1-N2-C4-C5 -180°; C5-C6-O7-H11 -180°	0.00
2	O1-N2-C4-C5 -2°; C5-C6-O7-H11 0°	1.26